# Reaction energies (computed, gas phase, 298.15 K, machine-learned potential, ±3 kJ/mol)

reaction: heat of reaction (kJ/mol); Gibbs energy of reaction (kJ/mol); log10 K
CC(N)(O)c1cccs1 + ClCl → NC(O)(CCl)c1cccs1 + Cl: -114; -111; 19.5
CC(N)(O)c1cccs1 + O[N+](=O)[O-] → CC(N)(O)c1sccc1[N+](=O)[O-] + O: -122; -112; 19.6
CC(N)(O)c1cccs1 + ClCl → CC(N)(O)c1sccc1Cl + Cl: -116; -112; 19.7
CC(N)(O)c1cccs1 → C=C(N)c1cccs1 + O: 47; -1; 0.2
CC(N)(O)c1cccs1 + ClCl → CC(N)(O)c1cc(Cl)cs1 + Cl: -117; -115; 20.1
CC(N)(O)c1cccs1 + O[N+](=O)[O-] → CC(N)(O)c1ccc([N+](=O)[O-])s1 + O: -110; -105; 18.3
CC(N)(O)c1cccs1 + C → CC(N)O + Cc1cccs1: 27; 14; -2.5
CC(N)(O)c1ccncc1 + C → CC(N)O + Cc1ccncc1: 23; 10; -1.7
CC(N)(O)c1ccncc1 + ClCl → CC(N)(O)c1ccncc1Cl + Cl: -113; -109; 19.2
CC(N)(O)c1ccncc1 + C → CC + NC(O)c1ccncc1: 33; 27; -4.8
CC(N)(O)c1ccncc1 → C=C(N)c1ccncc1 + O: 48; 0; 0.0
CC(N)(O)c1ccncc1 + ClCl → NC(O)(CCl)c1ccncc1 + Cl: -123; -119; 20.9
CC(N)(O)c1ccncc1 + O[N+](=O)[O-] → CC(N)(O)c1ccnc([N+](=O)[O-])c1 + O: -121; -115; 20.1
CC(N)(O)c1ccncc1 + O[N+](=O)[O-] → CC(N)(O)c1ccncc1[N+](=O)[O-] + O: -104; -95; 16.7
CC(N)(O)c1ccncc1 + ClCl → CC(N)(O)c1ccnc(Cl)c1 + Cl: -129; -127; 22.2
CCC(N)(O)C1CC1 + [H][H] → CCCC(N)(O)CC: -149; -116; 20.4
CCC(N)(O)C1CC1 + C → CC + CC(N)(O)C1CC1: 10; 6; -1.0
CCC(N)(O)C1CC1 + [H][H] → CCC(N)(O)C(C)C: -152; -117; 20.4
CCC(N)(O)C1CC1 + C → CCC + NC(O)C1CC1: 31; 21; -3.7
CCC(N)(O)C1CC1 + ClCl → CC(Cl)C(N)(O)C1CC1 + Cl: -134; -129; 22.7
CCC(N)(O)C1CC1 → CC=C(N)C1CC1 + O: 52; -1; 0.1
CCC(N)(O)C1CC1 + ClCl → CCC(N)(O)C1(Cl)CC1 + Cl: -128; -124; 21.7
CCC(N)(O)C1CC1 → CCC(N)=C1CC1 + O: 94; 42; -7.4
CCC(N)(O)CCC#N + O → CCC(N)(O)CCC(N)=O: -79; -31; 5.4
CCC(N)(O)CCC#N → CCC(N)=CCC#N + O: 49; -2; 0.4
CCC(N)(O)CCC#N + ClCl → CCC(N)(O)C(Cl)CC#N + Cl: -121; -119; 20.8
CCC(N)(O)CCC#N + ClCl → N#CCCC(N)(O)CCCl + Cl: -117; -114; 20.0
CCC(N)(O)CCC#N → CC=C(N)CCC#N + O: 49; -6; 1.0
CCC(N)(O)CCC#N + C → CCC(N)O + CCCC#N: 27; 14; -2.5
CCC(N)(O)CCCO → C=CCC(N)(O)CC + O: 48; -5; 0.9
CCC(N)(O)CCCO → CCC(N)(O)CCC=O + [H][H]: 84; 43; -7.6
CCC(N)(O)CCCO + ClCl → CC(Cl)C(N)(O)CCCO + Cl: -133; -129; 22.6
CCC(N)(O)CCCO → CCC(N)=CCCO + O: 56; 0; -0.0
CCC(N)(O)CCCO + ClCl → NC(O)(CCCl)CCCO + Cl: -104; -103; 18.1
CCC(N)(O)CCCO + C → CC + CC(N)(O)CCCO: 15; 8; -1.5
CCCC(N)(O)c1ccccc1 + ClCl → CCCC(N)(O)c1ccccc1Cl + Cl: -114; -110; 19.3
CCCC(N)(O)c1ccccc1 + ClCl → CCCC(N)(O)c1cccc(Cl)c1 + Cl: -122; -120; 21.0
CCCC(N)(O)c1ccccc1 + O[N+](=O)[O-] → CCCC(N)(O)c1cccc([N+](=O)[O-])c1 + O: -125; -119; 20.8
CCCC(N)(O)c1ccccc1 + O[N+](=O)[O-] → CCCC(N)(O)c1ccc([N+](=O)[O-])cc1 + O: -128; -122; 21.4
CCCC(N)(O)c1ccccc1 + C → CC(N)(O)c1ccccc1 + CCC: 12; 5; -0.8
CCCC(N)(O)c1ccccc1 + ClCl → NC(O)(CCCCl)c1ccccc1 + Cl: -122; -118; 20.7
CCCC(N)(O)c1ccccc1 → CCC=C(N)c1ccccc1 + O: 43; -6; 1.1
CCCC(N)(O)c1ccccc1 + ClCl → CCC(Cl)C(N)(O)c1ccccc1 + Cl: -128; -123; 21.5
CN(C)CC(N)(O)C(C)(C)C + C → CC(C)(C)C(N)O + CCN(C)C: 26; 13; -2.3
CN(C)CC(N)(O)C(C)(C)C + ClCl → CN(C)CC(N)(O)C(C)(C)CCl + Cl: -119; -115; 20.2
CN(C)CC(N)(O)C(C)(C)C → CN(C)C=C(N)C(C)(C)C + O: 40; -10; 1.7
CN(C)CC(N)(O)C(C)(C)C + C → CC(C)C + CN(C)CC(C)(N)O: 7; -3; 0.5
CN(C)CC(N)(O)C(C)(C)C + ClCl → CN(CCl)CC(N)(O)C(C)(C)C + Cl: -143; -140; 24.5
COC(=O)C(N)(O)CN + ClCl → NCC(N)(O)C(=O)OCCl + Cl: -109; -107; 18.7
COC(=O)C(N)(O)CN + O → CO + NCC(N)(O)C(=O)O: 10; 7; -1.2
COC(=O)C(N)(O)CN → COC(=O)C(N)=CN + O: 20; -31; 5.4
COC(=O)C(N)(O)CN + ClCl → COC(=O)C(N)(O)C(N)Cl + Cl: -130; -129; 22.6
COC(=O)C(N)(O)CN + C → CC(N)(O)CN + COC=O: 28; 18; -3.1
COC(=O)C(N)(O)CN + C → CCN + COC(=O)C(N)O: 43; 30; -5.2
COC(=O)CC(N)(O)CF + C → CCC(=O)OC + NC(O)CF: 30; 16; -2.9
COC(=O)CC(N)(O)CF → COC(=O)C=C(N)CF + O: 22; -27; 4.7
COC(=O)CC(N)(O)CF + ClCl → NC(O)(CF)CC(=O)OCCl + Cl: -111; -108; 19.0
COC(=O)CC(N)(O)CF + C → CC(N)(O)CF + COC(C)=O: 9; -4; 0.7
COC(=O)CC(N)(O)CF + ClCl → COC(=O)C(Cl)C(N)(O)CF + Cl: -102; -99; 17.3
COC(=O)CC(N)(O)CF + O → CO + NC(O)(CF)CC(=O)O: 21; 16; -2.8
COC(=O)CC(N)(O)CF → COC(=O)CC(N)=CF + O: 57; 8; -1.4
COC(=O)CC(N)(O)S → COC(=O)C=C(N)S + O: 21; -28; 4.9
COC(=O)CC(N)(O)S + O → CO + NC(O)(S)CC(=O)O: 22; 17; -2.9
COC(=O)CC(N)(O)S + ClCl → NC(O)(S)CC(=O)OCCl + Cl: -109; -107; 18.7
COC(=O)CC(N)(O)S + C → CCC(=O)OC + NC(O)S: 34; 20; -3.5
COC(=O)CC(N)(O)S + C → CC(N)(O)S + COC(C)=O: 17; 2; -0.4
COC(=O)CC(N)(O)S + ClCl → COC(=O)C(Cl)C(N)(O)S + Cl: -99; -98; 17.1
COC(N)(O)CCC#N + ClCl → COC(N)(O)CC(Cl)C#N + Cl: -93; -90; 15.7
COC(N)(O)CCC#N + C → C#N + CCCC(N)(O)OC: 46; 45; -7.9
COC(N)(O)CCC#N → COC(N)=CCC#N + O: 66; 19; -3.3
COC(N)(O)CCC#N + C → CC#N + CCC(N)(O)OC: 12; 8; -1.4
COC(N)(O)CCC#N + ClCl → COC(N)(O)C(Cl)CC#N + Cl: -117; -114; 20.0
COC(N)(O)CCC#N + O → COC(N)(O)CCC(N)=O: -77; -27; 4.7
COCC(C)(N)O + ClCl → COC(Cl)C(C)(N)O + Cl: -135; -131; 23.0
COCC(C)(N)O + C → CC + COCC(N)O: 33; 28; -4.9
COCC(C)(N)O + ClCl → CC(N)(O)COCCl + Cl: -131; -128; 22.4
COCC(C)(N)O → C=C(N)COC + O: 62; 15; -2.6
COCC(C)(N)O → COC=C(C)N + O: 55; 5; -0.9
COCC(C)(N)O + C → CC(N)O + CCOC: 37; 26; -4.6